**Calculated bond dissociation enthalpy by substituent (gas phase, 298.15 K, ±2 kJ/mol)**

substituent: molecule | product | bond dissociation enthalpy (kJ/mol)
formyl: CC(=O)NC(C)CCC=O | [CH2]C(C)NC(C)=O + [CH2]C=O | 357
carboxy: CC(=O)NC(C)CCC(=O)O | [CH2]C(C)NC(C)=O + [CH2]C(=O)O | 370
methoxycarbonyl: COC(=O)CCC(C)NC(C)=O | [CH2]C(=O)OC + [CH2]C(C)NC(C)=O | 371
ethyl: CCCCC(C)NC(C)=O | [CH2]CC + [CH2]C(C)NC(C)=O | 374
nitro: CC(=O)NC(C)CC[N+](=O)[O-] | [CH2]C(C)NC(C)=O + [CH2][N+](=O)[O-] | 385

bromo: NC(=O)CNc1cccc(Br)c1 | NC(=O)[CH]Nc1cccc(Br)c1 + [H] | 340
hydroxymethyl: NC(=O)CNc1cccc(CO)c1 | NC(=O)[CH]Nc1cccc(CO)c1 + [H] | 361
mercapto: NC(=O)CNc1cccc(S)c1 | NC(=O)[CH]Nc1cccc(S)c1 + [H] | 362
acetoxy: CC(=O)Oc1cccc(NCC(N)=O)c1 | CC(=O)Oc1cccc(N[CH]C(N)=O)c1 + [H] | 362
methoxycarbonyl: COC(=O)c1cccc(NCC(N)=O)c1 | COC(=O)c1cccc(N[CH]C(N)=O)c1 + [H] | 362

vinyl: C=CC(O)C(=O)OCCN | C=C[CH]O + NCCO[C]=O | 311
carboxy: NCCOC(=O)C(O)C(=O)O | NCCO[C]=O + O=C(O)[CH]O | 319
acetamido: CC(=O)NC(O)C(=O)OCCN | CC(=O)N[CH]O + NCCO[C]=O | 357
bromo: NCCOC(=O)C(O)Br | NCCO[C]=O + O[CH]Br | 374
methyl: CC(O)C(=O)OCCN | C[CH]O + NCCO[C]=O | 376